## Heats of reaction (computed, isolated molecules, 298.15 K, ±3 kJ/mol)

reaction,heat of reaction (kJ/mol),Gibbs energy of reaction (kJ/mol),log10 K
O=Cc1cc(-c2ccccc2)ccn1 + ClCl → O=Cc1cc(-c2ccccc2Cl)ccn1 + Cl,-114.4,-111.4,19.5
O=Cc1cc(-c2ccccc2)ccn1 + O[N+](=O)[O-] → O=Cc1cc(-c2ccccc2)c([N+](=O)[O-])cn1 + O,-96.2,-91.0,15.9
CCCC=CCSC + Cl → CCCCC(Cl)CSC,-59.6,-12.5,2.2
CCCC=CCSC + ClCl → CCC(Cl)C=CCSC + Cl,-131.2,-127.3,22.3
Fc1ccc(C(F)(F)F)s1 + O[N+](=O)[O-] → O=[N+]([O-])c1cc(C(F)(F)F)sc1F + O,-93.0,-87.3,15.3
Fc1ccc(C(F)(F)F)s1 + C → Cc1ccc(F)s1 + FC(F)F,11.7,3.4,-0.6
CSC1COC(N(C)C)C1 + ClCl → CSC1COC(N(C)CCl)C1 + Cl,-137.7,-135.4,23.7
CSC1COC(N(C)C)C1 + ClCl → CSC1COC(N(C)C)C1Cl + Cl,-119.2,-116.5,20.4
CSCCCC(C)=O + C#N → CSCCCC(C)(O)C#N,-45.5,4.6,-0.8
CSCCCC(C)=O + ClCl → CSC(Cl)CCC(C)=O + Cl,-124.6,-126.0,22.1
CC(CN(C)C)OC(=O)CC=O + [H][H] → CC(CN(C)C)OC(=O)CCO,-83.1,-40.1,7.0
CC(CN(C)C)OC(=O)CC=O + O → CC(O)CN(C)C + O=CCC(=O)O,11.5,2.8,-0.5
C=CNc1ccco1 + Br → BrCCNc1ccco1,-57.2,-8.0,1.4
C=CNc1ccco1 + O → OCCNc1ccco1,-25.2,25.4,-4.5
CC(C)(C)CC(N)c1ccc([N+](=O)[O-])cc1 + ClCl → CC(C)(C)CC(N)c1ccc([N+](=O)[O-])c(Cl)c1 + Cl,-94.0,-91.3,16.0
CC(C)(C)CC(N)c1ccc([N+](=O)[O-])cc1 + C → CC(C)C + CCC(N)c1ccc([N+](=O)[O-])cc1,11.3,-0.5,0.1
CC(C)C1CO1 + O → CC(C)C(O)CO,-88.7,-44.1,7.7
CC(C)C1CO1 + C → CC1CO1 + CCC,18.9,12.1,-2.1
COc1cnsc1 + ClCl → COc1cnsc1Cl + Cl,-96.2,-95.5,16.7
COc1cnsc1 + ClCl → COc1csnc1Cl + Cl,-118.5,-116.6,20.4